**Electron affinities of radicals, calculated (gas phase, 298.15 K, ±0.5 kcal/mol)**

radical,anion,electron affinity (kcal/mol)
O=C[CH]C(O)C1CO1,O=C[CH-]C(O)C1CO1,56.1
O=C[CH]C(O)c1ccccc1,O=C[CH-]C(O)c1ccccc1,56.5
O=C[CH]C(O)CF,O=C[CH-]C(O)CF,56.7
[O]C(CC=O)C1CO1,O=CCC([O-])C1CO1,61.2
[O]C(CC=O)c1ccccc1,O=CCC([O-])c1ccccc1,62.9
[O]C(CF)CC=O,O=CCC([O-])CF,63.5